# Computed heats of reaction (gas phase, 298.15 K, ±4 kJ/mol)

reaction,type,ΔH (kJ/mol)
Cc1ccc(C(=O)CS(C)(=O)=O)cc1 + [H][H] = Cc1ccc(C(O)CS(C)(=O)=O)cc1,hydrogenation of the C=O bond,-61.9
Cc1ccc(C(=O)CS(C)(=O)=O)cc1 + O[N+](=O)[O-] = Cc1ccc(C(=O)CS(C)(=O)=O)cc1[N+](=O)[O-] + O,nitration of the aromatic ring with nitric acid,-112.8
O=c1cc([SiH3])oc2ccccc12 + ClCl = O=c1cc([SiH3])oc2c(Cl)cccc12 + Cl,chlorination of the aromatic ring,-112.3
O=c1cc([SiH3])oc2ccccc12 + ClCl = O=c1cc([SiH3])oc2cccc(Cl)c12 + Cl,chlorination of the aromatic ring,-97.4
CN(C)c1c[nH]c2cc(C(F)(F)F)ccc12 + ClCl = CN(C)c1c[nH]c2cc(C(F)(F)F)cc(Cl)c12 + Cl,chlorination of the aromatic ring,-113.5
CN(C)c1c[nH]c2cc(C(F)(F)F)ccc12 + O[N+](=O)[O-] = CN(C)c1c[nH]c2cc(C(F)(F)F)c([N+](=O)[O-])cc12 + O,nitration of the aromatic ring with nitric acid,-99.2